## Computed reaction enthalpies from bond strengths (isolated molecules, 298.15 K, bond dissociation enthalpies in kcal/mol, ±0.5 kcal/mol)

COc1csc(Cl)n1 + N (ammonia) -> CN (methylamine) + Oc1csc(Cl)n1: ΔH -0.3 kcal/mol
  broken: C-O in COc1csc(Cl)n1 60.9, N-H in N (ammonia) 107.2
  formed: C-N in CN (methylamine) 84.2, O-H in Oc1csc(Cl)n1 84.2